**Calculated vibrations (isolated molecules, harmonic)**

CS(=O)(=O)c1[nH]cnc1C(F)F, C5H6F2N2O2S

Vibrational wavenumbers, cm⁻¹: 32, 56, 108, 131, 151, 199, 225, 284, 310, 332, 412, 414, 466, 516, 564, 602, 626, 698, 743, 786, 815, 856, 960, 981, 985, 1076, 1092, 1130, 1169, 1178, 1240, 1278, 1346, 1357, 1386, 1390, 1435, 1458, 1464, 1466, 1517, 1596, 3064, 3129, 3168, 3189, 3273, 3625
Zero-point energy: 3.365 eV
Entropy at 298.15 K (vibrations below 60 cm^-1 counted as 60): 439.6 J/(mol K)
Rotational constants (GHz): 1.098, 0.820, 0.574

CSc1cccc(NC(=O)CC2CC2)c1, C12H15NOS

Vibrational wavenumbers, cm⁻¹: 21, 47, 60, 61, 74, 107, 141, 172, 226, 247, 263, 278, 325, 334, 370, 424, 444, 465, 525, 574, 591, 642, 678, 698, 725, 753, 783, 792, 823, 843, 879, 908, 910, 928, 943, 973, 980, 980, 996, 1012, 1023, 1054, 1086, 1113, 1129, 1143, 1157, 1187, 1207, 1226, 1243, 1275, 1280, 1307, 1317, 1348, 1363, 1425, 1458, 1467, 1476, 1476, 1491, 1508, 1518, 1570, 1636, 1644, 1748, 3039, 3047, 3105, 3136, 3140, 3148, 3150, 3159, 3170, 3186, 3202, 3225, 3244, 3272, 3610
Zero-point energy: 6.739 eV
Entropy at 298.15 K (vibrations below 60 cm^-1 counted as 60): 519.8 J/(mol K)
Rotational constants (GHz): 1.145, 0.253, 0.209

CC(=O)Nc1cc(F)nc(CN)c1, C8H10FN3O

Vibrational wavenumbers, cm⁻¹: 26, 48, 68, 73, 126, 170, 204, 226, 253, 258, 308, 338, 392, 512, 538, 545, 562, 579, 610, 634, 670, 738, 746, 859, 880, 894, 927, 984, 1000, 1006, 1018, 1053, 1058, 1106, 1175, 1182, 1217, 1256, 1289, 1324, 1391, 1404, 1422, 1445, 1479, 1496, 1498, 1501, 1555, 1645, 1657, 1667, 1777, 3026, 3054, 3074, 3129, 3171, 3200, 3277, 3510, 3598, 3636
Zero-point energy: 4.926 eV
Entropy at 298.15 K (vibrations below 60 cm^-1 counted as 60): 472.3 J/(mol K)
Rotational constants (GHz): 1.141, 0.493, 0.347

CC(=O)C/C=C(\C)[Si](C)(C)C, C9H18OSi

Vibrational wavenumbers, cm⁻¹: 25, 39, 49, 67, 99, 127, 133, 150, 157, 170, 187, 192, 203, 217, 276, 299, 319, 373, 408, 462, 536, 604, 619, 677, 684, 700, 701, 761, 769, 799, 860, 864, 868, 894, 910, 940, 1015, 1040, 1053, 1079, 1146, 1198, 1269, 1286, 1288, 1291, 1295, 1374, 1392, 1412, 1458, 1460, 1462, 1468, 1470, 1471, 1478, 1481, 1485, 1492, 1505, 1663, 1774, 3024, 3025, 3026, 3028, 3042, 3067, 3081, 3107, 3108, 3109, 3110, 3112, 3113, 3115, 3115, 3126, 3145, 3164
Zero-point energy: 6.730 eV
Entropy at 298.15 K (vibrations below 60 cm^-1 counted as 60): 535.3 J/(mol K)
Rotational constants (GHz): 1.562, 0.462, 0.439

CC(C)c1cc2cccc(N)c2[nH]1, C11H14N2

Vibrational wavenumbers, cm⁻¹: 30, 81, 133, 183, 197, 228, 234, 248, 275, 283, 300, 375, 422, 429, 504, 530, 555, 586, 592, 625, 699, 736, 743, 758, 791, 819, 873, 884, 897, 932, 962, 972, 994, 1037, 1075, 1080, 1138, 1139, 1161, 1190, 1206, 1239, 1297, 1332, 1344, 1345, 1376, 1394, 1403, 1424, 1453, 1485, 1492, 1498, 1509, 1513, 1540, 1611, 1636, 1665, 1676, 3030, 3033, 3053, 3100, 3108, 3122, 3124, 3169, 3187, 3203, 3244, 3521, 3619, 3668
Zero-point energy: 6.280 eV
Entropy at 298.15 K (vibrations below 60 cm^-1 counted as 60): 448.9 J/(mol K)
Rotational constants (GHz): 1.638, 0.515, 0.428